Calculated electron affinities of radicals (gas phase, 298.15 K, machine-learned potential, ±2 kJ/mol)

radical: anion, electron affinity (kJ/mol)
- CC(C)[CH]C(=O)CCO: CC(C)[CH-]C(=O)CCO, 212.6
- CC(C)CC(=O)[CH]CO: CC(C)CC(=O)[CH-]CO, 208.9
- CC(C)[CH]C(=O)CF: CC(C)[CH-]C(=O)CF, 193.9
- CC(C)CC(=O)[CH]F: CC(C)CC(=O)[CH-]F, 176.3